Electron affinities of radicals (calculated, isolated molecules, 298.15 K, from a machine-learned potential, ±0.4 kcal/mol)

{"radical": "CSCO[CH]C=O", "anion": "CSCO[CH-]C=O", "electron_affinity_kcal_per_mol": 39.8}
{"radical": "CC#C[N]C(=O)O", "anion": "CC#C[N-]C(=O)O", "electron_affinity_kcal_per_mol": 64.7}
{"radical": "CC#CNC([O])=O", "anion": "CC#CNC(=O)[O-]", "electron_affinity_kcal_per_mol": 86.1}